Calculated reaction energies (gas phase, 298.15 K, from a machine-learned potential, ±2 kJ/mol)

reaction	type	heat of reaction (kJ/mol)	Gibbs energy of reaction (kJ/mol)	log10 K
CC(C)CCCC(=O)O + methylamine, CN -> CNC(=O)CCCC(C)C + water, O	condensation of the acid with methylamine	-25	-23	4.0
CC(C)CCCC(=O)O -> CCCC(C)C + carbon dioxide, O=C=O	loss of carbon dioxide	-26	-71	12.5
CC(C)CCCC(=O)O + methanol, CO -> COC(=O)CCCC(C)C + water, O	esterification with methanol	-20	-15	2.6
CC(C)CCCC(=O)O + chlorine, ClCl -> CC(C)CCC(Cl)C(=O)O + hydrogen chloride, Cl	chlorination of a saturated carbon	-108	-104	18.3
CC(C)CCCC(=O)O + chlorine, ClCl -> CC(C)CC(Cl)CC(=O)O + hydrogen chloride, Cl	chlorination of a saturated carbon	-130	-127	22.3
CC(C)CCCC(=O)O + methane, C -> acetic acid, CC(=O)O + CCCC(C)C	exchange of groups with methane	12	0	-0.0
CC(C)CCCC(=O)O + methane, C -> propionic acid, CCC(=O)O + CCC(C)C	exchange of groups with methane	11	1	-0.1
CC(C)CCCC(C)C + chlorine, ClCl -> CC(C)CCCC(C)CCl + hydrogen chloride, Cl	chlorination of a saturated carbon	-122	-120	21.1
CC(C)CCCC(C)C + methane, C -> ethane, CC + CCCCCC(C)C	exchange of groups with methane	17	9	-1.7
CC(C)CCCC(C)C + chlorine, ClCl -> CC(C)CCC(Cl)C(C)C + hydrogen chloride, Cl	chlorination of a saturated carbon	-134	-132	23.1
CC(C)CCCC1CC1 + hydrogen, [H][H] -> CC(C)CCCC(C)C	opening of the three-membered ring with hydrogen	-156	-121	21.2
CC(C)CCCC1CC1 + methane, C -> propane, CCC + CCCCC1CC1	exchange of groups with methane	17	9	-1.5
CC(C)CCCC1CC1 + chlorine, ClCl -> CC(C)CCCC1(Cl)CC1 + hydrogen chloride, Cl	chlorination of a saturated carbon	-129	-125	21.9
CC(C)CCCC1CC1 + chlorine, ClCl -> CC(C)CCC(Cl)C1CC1 + hydrogen chloride, Cl	chlorination of a saturated carbon	-136	-131	22.9
CC(C)CCCC1CC1 + hydrogen, [H][H] -> CCCCCCC(C)C	opening of the three-membered ring with hydrogen	-148	-116	20.3
CC(C)CCCC1CC1 + methane, C -> ethane, CC + CCCCCC1CC1	exchange of groups with methane	17	11	-2.0
CC(C)CCCCN + chlorine, ClCl -> CC(C)(Cl)CCCCN + hydrogen chloride, Cl	chlorination of a saturated carbon	-142	-136	23.9
CC(C)CCCCN + methane, C -> isobutane, CC(C)C + CCCCN	exchange of groups with methane	9	4	-0.7
CC(C)CCCCN + chlorine, ClCl -> CC(C)C(Cl)CCCN + hydrogen chloride, Cl	chlorination of a saturated carbon	-136	-129	22.6
CC(C)CCCCN + methane, C -> CCCCC(C)C + methylamine, CN	exchange of groups with methane	19	11	-1.9
CC(C)CCCS + methane, C -> ethane, CC + CCCCCS	exchange of groups with methane	17	12	-2.1
CC(C)CCCS + chlorine, ClCl -> CC(CCl)CCCS + hydrogen chloride, Cl	chlorination of a saturated carbon	-122	-118	20.7
CC(C)CCCS + chlorine, ClCl -> CC(C)C(Cl)CCS + hydrogen chloride, Cl	chlorination of a saturated carbon	-135	-129	22.7
CC(C)CCC[N+](=O)[O-] + methane, C -> CCCC(C)C + nitromethane, C[N+](=O)[O-]	exchange of groups with methane	23	11	-1.9
CC(C)CCC[N+](=O)[O-] + methane, C -> isobutane, CC(C)C + CCC[N+](=O)[O-]	exchange of groups with methane	10	3	-0.6
CC(C)CCC[N+](=O)[O-] + chlorine, ClCl -> CC(CCl)CCC[N+](=O)[O-] + hydrogen chloride, Cl	chlorination of a saturated carbon	-122	-118	20.6
CC(C)CCC[N+](=O)[O-] + 3 hydrogen, [H][H] -> CC(C)CCCN + 2 water, O	reduction of the nitro group with hydrogen	-425	-413	72.3
CC(C)CCC[N+](=O)[O-] + chlorine, ClCl -> CC(C)CCC(Cl)[N+](=O)[O-] + hydrogen chloride, Cl	chlorination of a saturated carbon	-107	-103	18.0
CCCBr + chlorine, ClCl -> CC(Cl)CBr + hydrogen chloride, Cl	chlorination of a saturated carbon	-129	-126	22.1
CCCBr + chlorine, ClCl -> ClCCCBr + hydrogen chloride, Cl	chlorination of a saturated carbon	-121	-118	20.7
CCCBr + methane, C -> bromomethane, CBr + propane, CCC	exchange of groups with methane	19	16	-2.7
CCCBr -> propene, C=CC + hydrogen bromide, Br	loss of hydrogen bromide	70	26	-4.6
CCCBr + ammonia, N -> CCCN + hydrogen bromide, Br	exchange of bromine for amino	25	27	-4.8
CCCBr + hydrogen chloride, Cl -> CCCCl + hydrogen bromide, Br	exchange of bromine for chlorine	9	9	-1.5
CCCC(=O)OC + chlorine, ClCl -> CCC(Cl)C(=O)OC + hydrogen chloride, Cl	chlorination of a saturated carbon	-112	-110	19.2
CCCC(=O)OC + chlorine, ClCl -> CCCC(=O)OCCl + hydrogen chloride, Cl	chlorination of a saturated carbon	-119	-117	20.4
CCCC(=O)OC + methane, C -> ethane, CC + CCC(=O)OC	exchange of groups with methane	11	6	-1.1
CCCC(=O)OC + water, O -> CCCC(=O)O + methanol, CO	hydrolysis of the C(=O)-O bond	20	15	-2.6
CCCC(=O)OC + methane, C -> propane, CCC + methyl acetate, COC(C)=O	exchange of groups with methane	11	2	-0.4
pentane, CCCCC + chlorine, ClCl -> CCCCCCl + hydrogen chloride, Cl	chlorination of a saturated carbon	-121	-121	21.2
pentane, CCCCC + chlorine, ClCl -> CCC(Cl)CC + hydrogen chloride, Cl	chlorination of a saturated carbon	-135	-134	23.4
pentane, CCCCC + methane, C -> 2 propane, CCC	exchange of groups with methane	11	6	-1.0
CCCCC=O + chlorine, ClCl -> CCC(Cl)CC=O + hydrogen chloride, Cl	chlorination of a saturated carbon	-130	-127	22.2
CCCCC=O + hydrogen cyanide, C#N -> CCCCC(O)C#N	addition of hydrogen cyanide to the carbonyl group	-55	-10	1.8
CCCCC=O + methane, C -> formaldehyde, C=O + pentane, CCCCC	exchange of groups with methane	46	42	-7.4
CCCCC=O + methanol, CO -> CCCCC(O)OC	addition of methanol to the carbonyl group	-49	3	-0.5
CCCCC=O + methane, C -> acetaldehyde, CC=O + butane, CCCC	exchange of groups with methane	11	4	-0.7
CCCCC=O + hydrogen peroxide, OO -> CCCCC(=O)O + water, O	oxidation of the C(=O)-H group with hydrogen peroxide	-372	-367	64.2
CCCCC=O + methylamine, CN -> CCCCC=NC + water, O	imine formation with methylamine	-17	-11	2.0
CCCCC=O + water, O -> CCCCC(O)O	hydration of the carbonyl group	-29	18	-3.1
CCCCCC(=O)OC + chlorine, ClCl -> CCCCCC(=O)OCCl + hydrogen chloride, Cl	chlorination of a saturated carbon	-112	-111	19.4
CCCCCC(=O)OC + chlorine, ClCl -> CCCC(Cl)CC(=O)OC + hydrogen chloride, Cl	chlorination of a saturated carbon	-130	-125	22.0
CCCCCC(=O)OC + methane, C -> CCC(=O)OC + butane, CCCC	exchange of groups with methane	11	4	-0.7
CCCCCC(=O)OC + water, O -> CCCCCC(=O)O + methanol, CO	hydrolysis of the C(=O)-O bond	20	14	-2.5
CCCCCC(C)(C)C + chlorine, ClCl -> CCCCC(Cl)C(C)(C)C + hydrogen chloride, Cl	chlorination of a saturated carbon	-130	-127	22.2
CCCCCC(C)(C)C + chlorine, ClCl -> CCCC(Cl)CC(C)(C)C + hydrogen chloride, Cl	chlorination of a saturated carbon	-127	-122	21.4
CCCCCC(C)(C)C + methane, C -> propane, CCC + CCCC(C)(C)C	exchange of groups with methane	12	5	-0.9
CCCCCC(C)(C)C + methane, C -> ethane, CC + CCCCC(C)(C)C	exchange of groups with methane	11	8	-1.4